## Computed conformers (isolated molecules, atoms numbered as in the SMILES, hydrogens last, machine-learned potential, ±0.4 kJ/mol)

### CC(=O)[C@@H]1C[C@H]1O

conformer,shape,ΔE (kJ/mol)
1,C1-C2-C4-C5 -153°; C5-C6-O7-H15 154°,0.0
2,C1-C2-C4-C5 -151°; C5-C6-O7-H15 -76°,1.0

### CC(=O)[C@@H]1C[C@H]1Oc1ccccc1

conformer,shape,ΔE (kJ/mol)
1,C1-C2-C4-C5 -153°; C5-C6-O7-C8 152°; C6-O7-C8-C9 -179°,0.0
2,C1-C2-C4-C5 -155°; C5-C6-O7-C8 151°; C6-O7-C8-C9 2°,0.0
3,C1-C2-C4-C5 -152°; C5-C6-O7-C8 -83°; C6-O7-C8-C9 2°,3.8

### CC(=O)[C@@H]1C[C@@H]1[N+](=O)[O-]

conformer,shape,ΔE (kJ/mol)
1,C1-C2-C4-C5 -166°; C5-C6-N7-O8 37°,0.0
2,C1-C2-C4-C5 -32°; C5-C6-N7-O8 148°,0.0

### CC(=O)[C@@H]1C[C@H]1[N+](=O)[O-]

conformer,shape,ΔE (kJ/mol)
1,C1-C2-C4-C5 -148°; C5-C6-N7-O8 -148°,0.0
2,C1-C2-C4-C5 -143°; C5-C6-N7-O8 -58°,18.3

### CC(=O)[C@@H]1C[C@@H]1c1ccc(C#N)cc1

conformer,shape,ΔE (kJ/mol)
1,C1-C2-C4-C5 -176°; C5-C6-C7-C8 176°,0.0
2,C1-C2-C4-C5 7°; C5-C6-C7-C8 -135°,8.1

### CC(=O)[C@@H]1C[C@H]1c1ccc(C#N)cc1

conformer,shape,ΔE (kJ/mol)
1,C1-C2-C4-C5 -149°; C5-C6-C7-C8 -150°,0.0
2,C1-C2-C4-C5 -147°; C5-C6-C7-C8 -48°,5.0
3,C1-C2-C4-C5 -148°; C5-C6-C7-C8 117°,5.8